Computed tautomers (gas phase, 298.15 K, ±1.5 kJ/mol)

| tautomer A | tautomer B | ΔH (A to B) (kJ/mol) | ΔG (A to B) (kJ/mol) | B at equilibrium (%) |
| --- | --- | --- | --- | --- |
| CS(=O)(=O)OC=CO | CS(=O)(=O)OCC=O | -25 | -26 | >99 |
| NCC=C(O)CCO | NCCC(=O)CCO | -33 | -36 | >99 |
| NCCC(O)=CCO | NCCC(=O)CCO | -43 | -44 | >99 |
| COc1n[nH][nH]c1=N | COc1nn[nH]c1N | -59 | -64 | >99 |
| COc1n[nH]nc1N | COc1nn[nH]c1N | 27 | 27 | <1 |
| COc1[nH]nnc1N | COc1nn[nH]c1N | -9 | -10 | 98 |
| CC(C)C=C(O)CBr | CC(C)CC(=O)CBr | -36 | -36 | >99 |
| CC(C)CC(O)=CBr | CC(C)CC(=O)CBr | -28 | -29 | >99 |